Molecules relaxed and distorted, calculated positions (bohr). Atoms in the order of the SMILES, hydrogens last

NC(=O)[C@H]1O[C@H]1c1ccncc1

Relaxed:
atom	x (bohr)	y (bohr)	z (bohr)
N1	3.327	-3.134	-0.117
C2	1.259	-3.943	1.129
O3	0.013	-5.789	0.563
C4	0.517	-2.369	3.371
O5	1.952	-0.138	3.889
C6	-0.581	0.154	2.998
C7	-0.913	1.267	0.441
C8	0.735	3.097	-0.467
C9	0.317	4.089	-2.863
N10	-1.586	3.386	-4.362
C11	-3.158	1.628	-3.463
C12	-2.911	0.520	-1.095
H13	4.176	-1.524	0.410
H14	3.811	-3.996	-1.737
H15	-0.050	-3.461	5.004
H16	-1.890	0.811	4.434
H17	2.315	3.727	0.663
H18	1.572	5.518	-3.618
H19	-4.683	1.069	-4.704
H20	-4.224	-0.922	-0.484

0.0921 hartree higher:
atom	x (bohr)	y (bohr)	z (bohr)
N1	3.431	-3.023	-0.155
C2	1.262	-3.939	1.155
O3	0.054	-5.736	0.460
C4	0.566	-2.477	3.479
O5	1.958	-0.095	3.875
C6	-0.699	0.150	3.011
C7	-0.970	1.162	0.519
C8	0.744	3.081	-0.427
C9	0.420	4.123	-2.843
N10	-1.596	3.313	-4.306
C11	-3.228	1.620	-3.428
C12	-3.023	0.429	-1.219
H13	4.201	-1.629	0.212
H14	3.887	-3.892	-1.815
H15	0.137	-3.282	5.015
H16	-1.832	0.742	4.485
H17	2.194	3.600	0.591
H18	1.515	5.377	-3.700
H19	-4.731	1.015	-4.785
H20	-4.157	-0.889	-0.478

C#CC/C=C\c1cccc(Cl)c1

0.1150 hartree higher:
atom	x (bohr)	y (bohr)	z (bohr)
C1	-6.893	-2.625	0.824
C2	-5.836	-0.483	0.567
C3	-4.255	1.756	0.219
C4	-2.901	1.715	-2.115
C5	-0.748	1.249	-2.680
C6	1.392	0.331	-1.108
C7	0.930	-1.537	0.657
C8	2.846	-2.324	2.539
C9	5.421	-1.563	2.074
C10	5.853	0.329	0.208
Cl11	8.945	1.636	0.014
C12	4.031	1.246	-1.453
H13	-8.226	-3.875	1.152
H14	-5.412	3.373	0.397
H15	-2.791	1.722	1.694
H16	-4.154	2.502	-3.913
H17	0.110	1.367	-4.888
H18	-0.993	-2.175	1.061
H19	2.248	-3.439	3.877
H20	6.681	-2.038	3.611
H21	4.125	2.644	-2.691

Relaxed:
atom	x (bohr)	y (bohr)	z (bohr)
C1	-7.036	-2.402	0.782
C2	-5.765	-0.523	0.555
C3	-4.181	1.722	0.233
C4	-2.949	1.810	-2.330
C5	-0.539	1.252	-2.848
C6	1.387	0.330	-1.062
C7	0.850	-1.453	0.810
C8	2.736	-2.278	2.441
C9	5.186	-1.359	2.234
C10	5.719	0.385	0.347
Cl11	8.769	1.532	0.033
C12	3.865	1.223	-1.301
H13	-8.168	-4.044	0.989
H14	-5.359	3.397	0.473
H15	-2.755	1.761	1.719
H16	-4.144	2.430	-3.870
H17	0.108	1.537	-4.770
H18	-1.030	-2.240	0.956
H19	2.302	-3.665	3.875
H20	6.670	-1.990	3.488
H21	4.337	2.576	-2.754

O=C(C(=O)C1CC1)c1ccc(C(F)(F)F)cc1

0.0099 hartree higher:
atom	x (bohr)	y (bohr)	z (bohr)
O1	-0.259	2.931	3.645
C2	-0.287	1.094	2.267
C3	-1.675	-1.271	3.217
O4	-0.899	-3.361	2.677
C5	-3.864	-0.821	4.877
C6	-4.389	-2.812	6.865
C7	-6.182	-2.623	4.615
C8	1.036	1.071	-0.214
C9	2.610	3.121	-0.766
C10	3.851	3.245	-3.062
C11	3.508	1.322	-4.830
C12	4.856	1.519	-7.318
F13	3.982	3.460	-8.689
F14	4.601	-0.561	-8.719
F15	7.334	1.914	-6.995
C16	1.936	-0.709	-4.311
C17	0.701	-0.843	-1.993
H18	-4.295	1.121	5.310
H19	-3.033	-4.333	6.952
H20	-5.118	-2.141	8.645
H21	-5.776	-4.123	3.176
H22	-7.911	-1.919	4.789
H23	2.838	4.591	0.631
H24	5.083	4.816	-3.490
H25	1.688	-2.190	-5.690
H26	-0.491	-2.439	-1.573

Relaxed:
atom	x (bohr)	y (bohr)	z (bohr)
O1	-0.259	2.931	3.645
C2	-0.287	1.094	2.267
C3	-1.675	-1.271	3.217
O4	-0.899	-3.361	2.677
C5	-3.864	-0.821	4.877
C6	-4.389	-2.812	6.865
C7	-6.031	-2.685	4.600
C8	1.036	1.071	-0.214
C9	2.610	3.121	-0.766
C10	3.851	3.245	-3.062
C11	3.508	1.322	-4.830
C12	4.856	1.519	-7.318
F13	3.982	3.460	-8.689
F14	4.601	-0.561	-8.719
F15	7.334	1.914	-6.995
C16	1.936	-0.709	-4.311
C17	0.701	-0.843	-1.993
H18	-4.295	1.121	5.310
H19	-3.033	-4.333	6.952
H20	-5.118	-2.141	8.645
H21	-5.776	-4.123	3.176
H22	-7.911	-1.919	4.789
H23	2.838	4.591	0.631
H24	5.083	4.816	-3.490
H25	1.688	-2.190	-5.690
H26	-0.491	-2.439	-1.573